## Acidities (computed, isolated molecules, 298.15 K, from a machine-learned potential, ±0.6 kcal/mol)

### O=S(=O)(CCO)NCC1CC1

ion formed	atom	deprotonation enthalpy (kcal/mol)
O=S(=O)(CCO)[N-]CC1CC1	N	337.8
O=S(=O)([CH-]CO)NCC1CC1	C	360.7
O=S(=O)(CC[O-])NCC1CC1	O	368.2

### Cc1c[nH]c2cc(Cc3ccccc3)ccc12

ion formed	atom	deprotonation enthalpy (kcal/mol)
Cc1c[n-]c2cc(Cc3ccccc3)ccc12	N	348.6